# Vibrations (calculated, isolated molecules, harmonic)

## C[S@@](=O)[C@@H](O)/C=C/S, C4H8O2S2

Vibrational wavenumbers, cm⁻¹: 63, 84, 145, 188, 204, 247, 269, 284, 288, 338, 351, 509, 610, 639, 656, 713, 809, 820, 942, 961, 970, 978, 986, 1070, 1179, 1235, 1270, 1316, 1328, 1346, 1444, 1452, 1466, 1673, 2700, 3004, 3051, 3160, 3162, 3163, 3196, 3597
Zero-point energy: 74.1 kcal/mol
Entropy at 298.15 K (vibrations below 60 cm^-1 counted as 60): 410.6 J/(mol K)
Rotational constants (GHz): 3.419, 0.664, 0.617

## C[S@@](=O)[C@@H](O)/C=C\S, C4H8O2S2

Vibrational wavenumbers, cm⁻¹: 42, 76, 144, 170, 194, 212, 246, 280, 332, 418, 443, 495, 580, 612, 659, 701, 755, 774, 948, 955, 964, 974, 1058, 1076, 1144, 1198, 1253, 1322, 1332, 1364, 1449, 1459, 1471, 1655, 2715, 3000, 3050, 3160, 3163, 3185, 3207, 3606
Zero-point energy: 74.1 kcal/mol
Entropy at 298.15 K (vibrations below 60 cm^-1 counted as 60): 411.3 J/(mol K)
Rotational constants (GHz): 2.402, 0.858, 0.806

## C[S@@](=O)[C@H](O)/C=C\S, C4H8O2S2

Vibrational wavenumbers, cm⁻¹: 60, 69, 148, 154, 191, 231, 247, 273, 333, 411, 423, 468, 553, 581, 687, 708, 747, 785, 945, 957, 968, 976, 1055, 1083, 1140, 1192, 1245, 1322, 1332, 1362, 1444, 1453, 1475, 1664, 2722, 2998, 3040, 3146, 3158, 3184, 3207, 3668
Zero-point energy: 74.1 kcal/mol
Entropy at 298.15 K (vibrations below 60 cm^-1 counted as 60): 413.3 J/(mol K)
Rotational constants (GHz): 2.394, 0.905, 0.744

## C#Cc1ccc2c(c1C=O)[C@@H](OC)[C@@H](O)CN2, C13H13NO3

Vibrational wavenumbers, cm⁻¹: 34, 67, 72, 106, 119, 138, 180, 195, 215, 228, 239, 253, 289, 321, 371, 387, 396, 406, 432, 443, 460, 466, 543, 574, 605, 617, 640, 644, 660, 668, 714, 758, 806, 839, 890, 938, 972, 976, 1020, 1040, 1067, 1102, 1121, 1136, 1170, 1187, 1197, 1205, 1225, 1230, 1254, 1285, 1301, 1314, 1347, 1358, 1384, 1409, 1438, 1451, 1465, 1483, 1498, 1506, 1514, 1520, 1543, 1613, 1644, 1744, 2154, 2996, 3018, 3025, 3076, 3089, 3110, 3128, 3141, 3174, 3207, 3460, 3636, 3784
Zero-point energy: 149.3 kcal/mol
Entropy at 298.15 K (vibrations below 60 cm^-1 counted as 60): 521.2 J/(mol K)
Rotational constants (GHz): 0.806, 0.380, 0.290

## C#Cc1ccc2c(c1C=O)[C@@H](OC)[C@H](O)CN2, C13H13NO3

Vibrational wavenumbers, cm⁻¹: 39, 71, 88, 114, 132, 138, 154, 171, 205, 214, 242, 270, 315, 329, 346, 389, 406, 429, 443, 449, 492, 510, 546, 586, 596, 610, 619, 642, 665, 714, 728, 779, 842, 853, 887, 947, 972, 974, 997, 1019, 1050, 1091, 1124, 1130, 1146, 1185, 1196, 1214, 1222, 1233, 1246, 1267, 1289, 1339, 1339, 1344, 1374, 1402, 1427, 1449, 1460, 1477, 1498, 1502, 1507, 1520, 1527, 1618, 1645, 1748, 2157, 2994, 3014, 3025, 3083, 3090, 3099, 3115, 3144, 3174, 3208, 3460, 3611, 3775
Zero-point energy: 149.3 kcal/mol
Entropy at 298.15 K (vibrations below 60 cm^-1 counted as 60): 517.9 J/(mol K)
Rotational constants (GHz): 0.743, 0.404, 0.294

## N/C=C/C=C\C=C\CC(=O)O, C8H11NO2

Vibrational wavenumbers, cm⁻¹: 25, 34, 75, 93, 111, 165, 190, 223, 276, 308, 363, 390, 480, 492, 519, 542, 603, 627, 654, 679, 763, 834, 842, 893, 940, 948, 977, 1003, 1029, 1093, 1111, 1151, 1179, 1211, 1234, 1263, 1294, 1320, 1325, 1344, 1357, 1409, 1455, 1468, 1630, 1660, 1700, 1711, 1822, 3030, 3098, 3144, 3150, 3164, 3169, 3172, 3175, 3571, 3681, 3770
Zero-point energy: 112.8 kcal/mol
Entropy at 298.15 K (vibrations below 60 cm^-1 counted as 60): 459.9 J/(mol K)
Rotational constants (GHz): 2.884, 0.301, 0.283